Calculated enthalpies of isomers of C6H10N2O5 (isolated molecules, 298.15 K, from a machine-learned potential, ±0.6 kcal/mol):

isomer,enthalpy above the lowest of these (kcal/mol)
COC(=O)N1CCO[C@H]([N+](=O)[O-])C1,101.4
CC(=O)OCC(=O)N(C)C[N+](=O)[O-],91.2
COC(=O)COC(=O)[C@H](N)C(N)=O,19.7
CC(=O)O[C@H](N)C(=O)OCC(N)=O,13.4
CC(=O)NCOC(=O)NCC(=O)O,0.0